## Conformers, calculated (gas phase, atoms numbered as in the SMILES, hydrogens last, from a machine-learned potential, ±0.004 eV)

### CN(C)[C@@](O)([C@H]1CCO1)[C@@]12OCCCC[C@@H]1COCS2

conformer	shape	ΔE (eV)
1	C1-N2-C4-O5 -95°; N2-C4-O5-H27 83°; N2-C4-C6-C7 -179°; N2-C4-C10-O11 -95°; hydrogen bond O5-H···O9 2.01 Å	0.000
2	C1-N2-C4-O5 -178°; N2-C4-O5-H27 85°; N2-C4-C6-C7 -176°; N2-C4-C10-O11 18°; C4 on C10 equatorial; O11 on C10 axial; C15 on C16 equatorial; hydrogen bond O5-H···O9 1.96 Å	0.003
3	C1-N2-C4-O5 -178°; N2-C4-O5-H27 -99°; N2-C4-C6-C7 -76°; N2-C4-C10-O11 -83°; hydrogen bond O5-H···O18 1.81 Å	0.056
4	C1-N2-C4-O5 -153°; N2-C4-O5-H27 42°; N2-C4-C6-C7 92°; N2-C4-C10-O11 62°; C4 on C10 equatorial; O11 on C10 axial; C15 on C16 equatorial	0.141
5	C1-N2-C4-O5 22°; N2-C4-O5-H27 -82°; N2-C4-C6-C7 -165°; N2-C4-C10-O11 -81°; hydrogen bond O5-H···O18 1.81 Å	0.206

### OB(O)[C@@H](CNCc1ccc2c(c1)CCC2)Cc1cnon1

conformer	shape	ΔE (eV)
1	H23-O1-B2-O3 179°; O1-B2-O3-H24 1°; O1-B2-C4-C5 34°; B2-C4-C5-N6 -66°; C4-C5-N6-C7 -174°; hydrogen bond O1-H···N6 1.95 Å	0.000
2	H23-O1-B2-O3 -2°; O1-B2-O3-H24 -180°; O1-B2-C4-C5 149°; B2-C4-C5-N6 57°; C4-C5-N6-C7 -171°; hydrogen bond O3-H···N6 1.86 Å	0.079
3	H23-O1-B2-O3 -3°; O1-B2-O3-H24 178°; O1-B2-C4-C5 -180°; B2-C4-C5-N6 175°; C4-C5-N6-C7 179°	0.251
4	H23-O1-B2-O3 -179°; O1-B2-O3-H24 0°; O1-B2-C4-C5 63°; B2-C4-C5-N6 53°; C4-C5-N6-C7 -179°	0.281
5	H23-O1-B2-O3 -3°; O1-B2-O3-H24 4°; O1-B2-C4-C5 126°; B2-C4-C5-N6 -174°; C4-C5-N6-C7 -176°	0.386

### CS(=O)(=O)N[C@@H](C(=O)O)c1cccs1

conformer	shape	ΔE (eV)
1	C1-S2-N5-C6 -113°; S2-N5-C6-C7 69°; N5-C6-C7-O8 20°; C6-C7-O9-H20 -178°; N5-C6-C10-C11 129°	0.000
2	C1-S2-N5-C6 -113°; S2-N5-C6-C7 70°; N5-C6-C7-O8 21°; C6-C7-O9-H20 -178°; N5-C6-C10-C11 -57°	0.019
3	C1-S2-N5-C6 -73°; S2-N5-C6-C7 88°; N5-C6-C7-O8 20°; C6-C7-O9-H20 -176°; N5-C6-C10-C11 108°	0.056
4	C1-S2-N5-C6 94°; S2-N5-C6-C7 159°; N5-C6-C7-O8 150°; C6-C7-O9-H20 -177°; N5-C6-C10-C11 115°	0.063
5	C1-S2-N5-C6 101°; S2-N5-C6-C7 78°; N5-C6-C7-O8 28°; C6-C7-O9-H20 -178°; N5-C6-C10-C11 114°	0.071

### C=C[C@@H](C)OC/C=C/c1ccc(C#N)cc1

conformer	shape	ΔE (eV)
1	C1-C2-C3-C4 119°; C2-C3-O5-C6 70°; C3-O5-C6-C7 -178°; O5-C6-C7-C8 2°; C7-C8-C9-C10 5°	0.000
2	C1-C2-C3-C4 121°; C2-C3-O5-C6 72°; C3-O5-C6-C7 81°; O5-C6-C7-C8 9°; C7-C8-C9-C10 17°	0.013
3	C1-C2-C3-C4 -108°; C2-C3-O5-C6 79°; C3-O5-C6-C7 -173°; O5-C6-C7-C8 1°; C7-C8-C9-C10 -12°	0.021
4	C1-C2-C3-C4 119°; C2-C3-O5-C6 67°; C3-O5-C6-C7 172°; O5-C6-C7-C8 125°; C7-C8-C9-C10 -11°	0.024
5	C1-C2-C3-C4 121°; C2-C3-O5-C6 72°; C3-O5-C6-C7 -172°; O5-C6-C7-C8 -124°; C7-C8-C9-C10 -169°	0.029

### C=C[C@@H](C)OC/C=C\c1ccc(C#N)cc1

conformer	shape	ΔE (eV)
1	C1-C2-C3-C4 123°; C2-C3-O5-C6 72°; C3-O5-C6-C7 78°; O5-C6-C7-C8 -116°; C7-C8-C9-C10 133°	0.000
2	C1-C2-C3-C4 124°; C2-C3-O5-C6 69°; C3-O5-C6-C7 174°; O5-C6-C7-C8 98°; C7-C8-C9-C10 142°	0.011
3	C1-C2-C3-C4 120°; C2-C3-O5-C6 71°; C3-O5-C6-C7 -177°; O5-C6-C7-C8 -94°; C7-C8-C9-C10 37°	0.015
4	C1-C2-C3-C4 -123°; C2-C3-O5-C6 158°; C3-O5-C6-C7 -178°; O5-C6-C7-C8 92°; C7-C8-C9-C10 -36°	0.065

### NCCC(=O)SCc1ccc(F)cc1

conformer	shape	ΔE (eV)
1	H15-N1-C2-C3 -74°; N1-C2-C3-C4 67°; C2-C3-C4-O5 1°; C3-C4-S6-C7 -177°; C4-S6-C7-C8 86°	0.000
2	H15-N1-C2-C3 -74°; N1-C2-C3-C4 66°; C2-C3-C4-O5 2°; C3-C4-S6-C7 -180°; C4-S6-C7-C8 -180°	0.040
3	H15-N1-C2-C3 -75°; N1-C2-C3-C4 65°; C2-C3-C4-O5 8°; C3-C4-S6-C7 -180°; C4-S6-C7-C8 -175°	0.041
4	H15-N1-C2-C3 70°; N1-C2-C3-C4 -178°; C2-C3-C4-O5 60°; C3-C4-S6-C7 180°; C4-S6-C7-C8 92°	0.062
5	H15-N1-C2-C3 -63°; N1-C2-C3-C4 62°; C2-C3-C4-O5 21°; C3-C4-S6-C7 -177°; C4-S6-C7-C8 177°	0.066